## Computed bonds broken and formed (gas phase, 298.15 K, bond dissociation enthalpies in kcal/mol, ±0.5 kcal/mol)

O=C(O)CCCBr + chloromethane (CCl) -> methane (C) + O=C(O)C(Cl)CCBr: ΔH -1.1 kcal/mol
  broken: H-C in O=C(O)CCCBr 95.3, C-Cl in chloromethane (CCl) 83.6
  formed: H-C in methane (C) 104.7, C-Cl in O=C(O)C(Cl)CCBr 75.3

CCCC(=O)N=CF + hydrogen sulfide (S) -> CCCS + O=CN=CF: ΔH 11.9 kcal/mol
  broken: C-C in CCCC(=O)N=CF 86.6, S-H in hydrogen sulfide (S) 90.9
  formed: C-S in CCCS 74.7, C-H in O=CN=CF 90.9

C=C(C)C=C=CCC#N + chlorine (ClCl) -> N#CCC=C=CCl + C=C(C)Cl: ΔH -14.1 kcal/mol
  broken: C-C in C=C(C)C=C=CCC#N 92.9, Cl-Cl in chlorine (ClCl) 57.8
  formed: C-Cl in N#CCC=C=CCl 70.8, C-Cl in C=C(C)Cl 94.0

ON1CCC(C2CC2)C1 + chlorine (ClCl) -> hydrogen chloride (Cl) + ON1CCC(Cl)(C2CC2)C1: ΔH -32.2 kcal/mol
  broken: H-C in ON1CCC(C2CC2)C1 94.2, Cl-Cl in chlorine (ClCl) 57.8
  formed: H-Cl in hydrogen chloride (Cl) 103.0, C-Cl in ON1CCC(Cl)(C2CC2)C1 81.2